Geometry, computed (isolated molecules, Å, at the energy minimum)

**CO/C(CN(C)C)=N\Cc1ccc(C#N)cc1, C13H17N3O**

Rotational constants (GHz): 1.211, 0.167, 0.152

34
C13H17N3O
C 2.816 2.262 0.827
O 1.919 1.151 0.883
C 1.047 0.953 -0.134
C 0.858 2.025 -1.171
N 0.241 3.221 -0.611
C 0.239 4.279 -1.607
C -1.118 2.946 -0.169
N 0.363 -0.114 -0.198
C 0.587 -1.102 0.839
C -0.270 -2.328 0.646
C -1.246 -2.399 -0.344
C -2.029 -3.538 -0.482
C -1.840 -4.621 0.375
C -2.648 -5.798 0.233
N -3.300 -6.748 0.117
C -0.862 -4.561 1.371
C -0.088 -3.420 1.498
H 3.327 2.269 1.784
H 2.270 3.190 0.683
H 3.548 2.120 0.032
H 0.255 1.583 -1.974
H 1.824 2.309 -1.594
H -0.329 4.001 -2.507
H 1.262 4.509 -1.903
H -0.208 5.175 -1.182
H -1.761 2.616 -0.998
H -1.116 2.168 0.589
H -1.541 3.852 0.261
H 1.640 -1.399 0.865
H 0.376 -0.673 1.824
H -1.380 -1.556 -1.004
H -2.787 -3.592 -1.250
H -0.717 -5.404 2.031
H 0.671 -3.375 2.269

**O=S(=O)(OCC(F)(F)F)c1ccccc1, C8H7F3O3S**

Rotational constants (GHz): 0.781, 0.380, 0.315

22
C8H7F3O3S
O -1.549 -1.088 -1.968
S -1.542 -1.042 -0.545
O -2.357 -1.887 0.245
O -1.961 0.431 -0.099
C -1.449 1.493 -0.897
C -1.622 2.762 -0.097
F -2.893 2.988 0.215
F -1.183 3.794 -0.824
F -0.920 2.729 1.035
C 0.119 -1.130 0.012
C 0.360 -1.226 1.380
C 1.672 -1.275 1.826
C 2.723 -1.229 0.912
C 2.468 -1.138 -0.451
C 1.156 -1.088 -0.913
H -0.386 1.364 -1.098
H -2.001 1.573 -1.829
H -0.470 -1.269 2.071
H 1.877 -1.353 2.884
H 3.743 -1.268 1.266
H 3.286 -1.109 -1.156
H 0.931 -1.033 -1.968

**CCC[C@](C)(/C(=N\O)NO)c1cnccc1C(O)O, C12H19N3O4**

Rotational constants (GHz): 0.484, 0.375, 0.265

38
C12H19N3O4
C 3.867 -1.024 1.345
C 2.823 -0.526 0.354
C 1.415 -0.840 0.850
C 0.275 -0.482 -0.144
C 0.266 -1.556 -1.247
C 0.580 0.905 -0.683
N 0.564 2.004 -0.019
O 0.223 1.787 1.335
N 1.054 0.969 -1.993
O 0.916 2.252 -2.577
C -1.110 -0.504 0.529
C -1.250 -1.299 1.674
N -2.365 -1.478 2.381
C -3.449 -0.834 1.953
C -3.442 -0.043 0.819
C -2.279 0.135 0.070
C -2.484 1.052 -1.131
O -1.777 0.563 -2.252
O -2.196 2.394 -0.893
H 3.800 -2.105 1.473
H 4.875 -0.788 1.011
H 3.721 -0.565 2.323
H 2.935 0.551 0.220
H 2.998 -0.982 -0.622
H 1.359 -1.911 1.052
H 1.253 -0.318 1.792
H 0.061 -2.516 -0.774
H -0.515 -1.376 -1.982
H 1.231 -1.625 -1.747
H 0.189 2.684 1.675
H 0.518 0.358 -2.591
H 1.722 2.708 -2.321
H -0.393 -1.831 2.058
H -4.353 -0.966 2.532
H -4.356 0.446 0.507
H -3.551 1.042 -1.352
H -1.874 1.240 -2.930
H -1.251 2.478 -0.694

**C=C(C)[C@H](C=O)/C=C\Br, C7H9BrO**

Rotational constants (GHz): 1.748, 0.636, 0.543

18
C7H9BrO
C 1.726 0.297 -1.235
C 0.588 -0.178 -0.728
C -0.415 -0.940 -1.541
C 0.266 0.008 0.746
C 0.481 -1.336 1.416
O -0.391 -2.009 1.906
C -1.113 0.535 0.986
C -1.455 1.818 0.994
Br -0.230 3.221 0.697
H 1.981 0.147 -2.275
H 2.419 0.863 -0.627
H -1.351 -0.386 -1.612
H -0.647 -1.902 -1.080
H -0.042 -1.118 -2.547
H 1.010 0.694 1.160
H 1.526 -1.689 1.391
H -1.895 -0.191 1.177
H -2.458 2.168 1.173

**Cl[C@H]1CC[C@@H]2CCCC[C@@H]2CC1, C11H19Cl**

Rotational constants (GHz): 1.940, 0.426, 0.379

31
C11H19Cl
Cl -4.176 1.489 -0.864
C -2.594 0.621 -0.852
C -1.499 1.651 -1.068
C -0.079 1.091 -0.996
C 0.323 0.690 0.431
C 1.783 1.024 0.752
C 2.771 0.098 0.054
C 2.499 -1.346 0.458
C 1.064 -1.721 0.117
C 0.032 -0.785 0.749
C -1.371 -1.248 0.338
C -2.501 -0.218 0.415
H -2.645 -0.050 -1.710
H -1.669 2.122 -2.037
H -1.609 2.433 -0.313
H 0.599 1.870 -1.352
H 0.034 0.254 -1.691
H -0.288 1.297 1.106
H 1.933 0.935 1.832
H 1.979 2.066 0.492
H 3.793 0.383 0.305
H 2.671 0.195 -1.031
H 3.194 -2.025 -0.038
H 2.661 -1.453 1.535
H 0.848 -2.747 0.424
H 0.943 -1.695 -0.971
H 0.119 -0.886 1.837
H -1.330 -1.627 -0.689
H -1.634 -2.110 0.954
H -3.450 -0.742 0.527
H -2.398 0.434 1.286

**Cl[C@@H]1CC[C@@H]2CCCC[C@@H]2CC1, C11H19Cl**

Rotational constants (GHz): 1.530, 0.509, 0.470

31
C11H19Cl
Cl -1.986 -0.643 3.035
C -2.309 0.420 1.606
C -2.492 -0.442 0.359
C -1.321 -1.358 0.008
C -0.153 -0.745 -0.779
C 1.098 -1.592 -0.533
C 2.327 -1.069 -1.263
C 2.582 0.385 -0.888
C 1.354 1.225 -1.211
C 0.096 0.741 -0.482
C 0.123 1.064 1.020
C -1.243 1.502 1.540
H -3.262 0.886 1.850
H -2.726 0.230 -0.472
H -3.379 -1.055 0.523
H -1.703 -2.204 -0.565
H -0.939 -1.783 0.938
H -0.387 -0.807 -1.848
H 0.890 -2.626 -0.819
H 1.306 -1.607 0.542
H 2.172 -1.138 -2.344
H 3.196 -1.686 -1.027
H 3.453 0.772 -1.418
H 2.806 0.450 0.181
H 1.529 2.276 -0.969
H 1.175 1.175 -2.290
H -0.741 1.304 -0.909
H 0.826 1.880 1.199
H 0.486 0.216 1.605
H -1.628 2.287 0.880
H -1.150 1.942 2.533